Computed geometry and vibrations (isolated molecules, Å, at the energy minimum)

BrC1CCCC1 (bromocyclopentane), C5H9Br:

15
BrC1CCCC1 C5H9Br
C -1.1236 0.5343 0.3253
C -0.5741 0.3828 -1.1022
H 0.5889 -1.4262 -1.5902
H 1.8070 -1.0221 0.8531
H -1.8661 -0.2415 0.5311
H -0.2895 1.3557 -1.4976
H -0.1786 0.0585 2.2604
C 0.7843 -0.8803 0.5126
Br 1.2344 1.8363 1.2927
H -1.5857 1.4997 0.5156
H 1.5617 0.0047 -1.3041
C 0.0691 0.2553 1.2231
H -1.3250 -0.0328 -1.7712
C 0.6714 -0.5297 -0.9791
H 0.2259 -1.7946 0.7306

Vibrational wavenumbers, cm⁻¹: 86, 137, 284, 310, 539, 634, 703, 809, 821, 902, 913, 935, 964, 1024, 1068, 1089, 1147, 1201, 1237, 1247, 1256, 1306, 1320, 1329, 1358, 1360, 1480, 1493, 1497, 1521, 3032, 3038, 3069, 3078, 3106, 3119, 3123, 3131, 3141
Zero-point energy: 345.7 kJ/mol
Entropy at 298.15 K (vibrations below 60 cm^-1 counted as 60): 338.9 J/(mol K)
Rotational constants (GHz): 4.421, 1.529, 1.448

c1ncc2c(n1)CSCC2, C7H8N2S:

18
c1ncc2c(n1)CSCC2 C7H8N2S
C -0.9004 -1.1883 0.6623
H 0.6666 1.9972 1.3378
C -0.1387 1.8020 0.6267
C -1.0649 -0.3548 1.9203
C 0.3404 0.8001 -0.3879
H -0.3536 2.7369 0.1139
H 2.2738 0.8718 -2.9929
C 1.6260 0.4553 -2.2334
N 1.1545 1.3021 -1.3260
S -1.6267 1.3104 1.5137
C 0.0114 -0.5551 -0.3572
H -0.5080 -2.1750 0.9204
N 1.3848 -0.8542 -2.3068
H -0.1276 -0.2855 2.4750
C 0.5821 -1.3341 -1.3604
H 0.3788 -2.3993 -1.3959
H -1.8833 -1.3411 0.2123
H -1.8150 -0.7886 2.5782

Vibrational wavenumbers, cm⁻¹: 77, 128, 248, 280, 314, 356, 414, 441, 520, 600, 604, 704, 736, 754, 792, 852, 882, 928, 954, 988, 1009, 1039, 1133, 1166, 1193, 1197, 1210, 1237, 1246, 1286, 1325, 1328, 1385, 1436, 1456, 1471, 1478, 1485, 1603, 1624, 3031, 3042, 3047, 3076, 3120, 3124, 3152, 3192
Zero-point energy: 374.8 kJ/mol
Entropy at 298.15 K (vibrations below 60 cm^-1 counted as 60): 371.9 J/(mol K)
Rotational constants (GHz): 2.632, 0.906, 0.700